Calculated positions (Å), relaxed molecules. Atoms in the order of the SMILES, hydrogens last

C1: at (-1.406, 1.948, 3.846)
C2: at (-1.215, 1.203, 2.916)
C3: at (-0.992, 0.317, 1.815)
C4: at (-1.806, -0.804, 1.633)
C5: at (-1.578, -1.660, 0.564)
C6: at (-0.545, -1.418, -0.333)
C7: at (0.251, -0.297, -0.145)
O8: at (1.347, -0.033, -0.958)
C9: at (1.148, 0.069, -2.305)
C10: at (2.446, 0.374, -2.984)
O11: at (0.082, -0.061, -2.835)
C12: at (0.044, 0.571, 0.912)
H13: at (-1.572, 2.604, 4.665)
H14: at (-2.608, -0.995, 2.331)
H15: at (-2.209, -2.526, 0.427)
H16: at (-0.366, -2.077, -1.169)
H17: at (3.179, -0.391, -2.738)
H18: at (2.828, 1.326, -2.622)
H19: at (2.290, 0.418, -4.056)
H20: at (0.685, 1.431, 1.034)

Bonds of each atom but hydrogen, with their lengths:
C1: C2 1.207, H13 1.062
C2: C1 1.207, C3 1.431
C3: C2 1.431, C4 1.397, C12 1.398
C4: C3 1.397, C5 1.388, H14 1.080
C5: C4 1.388, C6 1.389, H15 1.080
C6: C5 1.389, C7 1.388, H16 1.079
C7: C6 1.388, O8 1.390, C12 1.383
O8: C7 1.390, C9 1.365
C9: O8 1.365, C10 1.496, O11 1.198
C10: C9 1.496, H17 1.088, H18 1.088, H19 1.084
O11: C9 1.198
C12: C3 1.398, C7 1.383, H20 1.080

Double bond: C9=O11
Triple bond: C1#C2
Aromatic bonds: C3:C4, C3:C12, C4:C5, C5:C6, C6:C7, C7:C12

SMILES: C#Cc1cccc(OC(C)=O)c1

C1: at (-2.694, 2.660, -2.152)
O2: at (-1.568, 2.446, -1.289)
C3: at (-1.540, 1.244, -0.703)
O4: at (-2.359, 0.382, -0.869)
C5: at (-0.331, 1.140, 0.212)
N6: at (-0.108, -0.194, 0.686)
C7: at (-0.422, -0.541, 1.951)
O8: at (-0.245, -1.645, 2.438)
C9: at (0.406, -1.191, -0.246)
C10: at (1.927, -1.207, -0.321)
C11: at (2.583, -1.577, 1.002)
O12: at (2.164, -2.838, 1.474)
H13: at (-2.566, 3.655, -2.557)
H14: at (-3.618, 2.591, -1.585)
H15: at (-2.704, 1.918, -2.945)
H16: at (-0.495, 1.811, 1.056)
H17: at (0.543, 1.516, -0.322)
H18: at (-0.857, 0.286, 2.529)
H19: at (0.039, -2.161, 0.083)
H20: at (-0.031, -0.987, -1.223)
H21: at (2.216, -1.937, -1.079)
H22: at (2.301, -0.232, -0.649)
H23: at (2.387, -0.801, 1.747)
H24: at (3.662, -1.630, 0.865)
H25: at (1.307, -2.704, 1.899)

Bonds of each atom but hydrogen, with their lengths:
C1: O2 1.435, H13 1.082, H14 1.086, H15 1.086
O2: C1 1.435, C3 1.338
C3: O2 1.338, O4 1.201, C5 1.520
O4: C3 1.201
C5: C3 1.520, N6 1.433, H16 1.091, H17 1.091
N6: C5 1.433, C7 1.349, C9 1.458
C7: N6 1.349, O8 1.220, H18 1.099
O8: C7 1.220
C9: N6 1.458, C10 1.523, H19 1.088, H20 1.090
C10: C9 1.523, C11 1.522, H21 1.091, H22 1.095
C11: C10 1.522, O12 1.410, H23 1.093, H24 1.089
O12: C11 1.410, H25 0.966

Double bonds: C3=O4, C7=O8

SMILES: COC(=O)CN(C=O)CCCO

C1: at (-0.311, 0.627, 4.253)
C2: at (-0.612, 0.730, 2.785)
C3: at (-0.955, -0.401, 2.044)
C4: at (-1.210, -0.318, 0.681)
C5: at (-1.134, 0.911, 0.025)
C6: at (-1.339, 1.008, -1.471)
N7: at (-2.404, 0.108, -1.904)
C8: at (-0.003, 0.624, -2.108)
O9: at (0.925, 1.408, -2.178)
N10: at (0.069, -0.673, -2.509)
C11: at (1.325, -1.281, -2.808)
S12: at (1.998, -2.145, -1.383)
C13: at (2.405, -0.856, -0.248)
O14: at (0.929, -2.921, -0.818)
O15: at (3.207, -2.784, -1.813)
C16: at (-0.790, 2.045, 0.756)
C17: at (-0.535, 1.954, 2.120)
H18: at (-0.536, 1.561, 4.766)
H19: at (-0.892, -0.168, 4.717)
H20: at (0.744, 0.405, 4.417)
H21: at (-1.019, -1.362, 2.539)
H22: at (-1.458, -1.213, 0.127)
H23: at (-1.505, 2.056, -1.732)
H24: at (-3.200, 0.196, -1.288)
H25: at (-2.713, 0.345, -2.837)
H26: at (-0.737, -1.248, -2.311)
H27: at (1.235, -2.056, -3.569)
H28: at (2.040, -0.525, -3.121)
H29: at (3.129, -0.192, -0.711)
H30: at (2.836, -1.360, 0.614)
H31: at (1.502, -0.321, 0.037)
H32: at (-0.714, 3.001, 0.255)
H33: at (-0.277, 2.847, 2.674)

Bonds of each atom but hydrogen, with their lengths:
C1: C2 1.502, H18 1.089, H19 1.089, H20 1.091
C2: C1 1.502, C3 1.395, C17 1.395
C3: C2 1.395, C4 1.389, H21 1.083
C4: C3 1.389, C5 1.395, H22 1.081
C5: C4 1.395, C6 1.513, C16 1.392
C6: C5 1.513, N7 1.460, C8 1.529, H23 1.093
N7: C6 1.460, H24 1.010, H25 1.011
C8: C6 1.529, O9 1.217, N10 1.359
O9: C8 1.217
N10: C8 1.359, C11 1.427, H26 1.010
C11: N10 1.427, S12 1.797, H27 1.090, H28 1.087
S12: C11 1.797, C13 1.765, O14 1.437, O15 1.433
C13: S12 1.765, H29 1.086, H30 1.088, H31 1.088
O14: S12 1.437
O15: S12 1.433
C16: C5 1.392, C17 1.391, H32 1.082
C17: C2 1.395, C16 1.391, H33 1.082

Double bonds: C8=O9, S12=O14, S12=O15
Aromatic bonds: C2:C3, C2:C17, C3:C4, C4:C5, C5:C16, C16:C17

C6 [C@H]: H23, N7, C8 anticlockwise seen from C5

SMILES: Cc1ccc([C@H](N)C(=O)NCS(C)(=O)=O)cc1

C1: at (-1.505, 0.439, -3.062)
C2: at (-0.516, -0.724, -3.049)
C3: at (-0.816, -1.694, -1.951)
C4: at (0.008, -1.998, -0.951)
O5: at (1.282, -1.498, -0.877)
C6: at (1.757, -1.366, 0.449)
C7: at (1.078, -0.251, 1.204)
C8: at (0.976, -0.305, 2.592)
C9: at (0.383, 0.731, 3.299)
C10: at (-0.125, 1.832, 2.609)
C11: at (-0.746, 2.903, 3.333)
N12: at (-1.247, 3.768, 3.919)
C13: at (-0.034, 1.890, 1.217)
C14: at (0.567, 0.852, 0.523)
H15: at (-1.465, 0.992, -2.124)
H16: at (-1.288, 1.130, -3.877)
H17: at (-2.526, 0.080, -3.189)
H18: at (-0.556, -1.241, -4.011)
H19: at (0.503, -0.354, -2.936)
H20: at (-1.782, -2.182, -1.948)
H21: at (-0.266, -2.683, -0.155)
H22: at (1.636, -2.309, 0.991)
H23: at (2.824, -1.164, 0.357)
H24: at (1.359, -1.165, 3.127)
H25: at (0.302, 0.690, 4.376)
H26: at (-0.436, 2.745, 0.692)
H27: at (0.633, 0.884, -0.555)

Bonds of each atom but hydrogen, with their lengths:
C1: C2 1.527, H15 1.090, H16 1.090, H17 1.090
C2: C1 1.527, C3 1.495, H18 1.093, H19 1.090
C3: C2 1.495, C4 1.331, H20 1.082
C4: C3 1.331, O5 1.371, H21 1.085
O5: C4 1.371, C6 1.415
C6: O5 1.415, C7 1.508, H22 1.094, H23 1.090
C7: C6 1.508, C8 1.393, C14 1.393
C8: C7 1.393, C9 1.387, H24 1.083
C9: C8 1.387, C10 1.395, H25 1.081
C10: C9 1.395, C11 1.434, C13 1.396
C11: C10 1.434, N12 1.159
N12: C11 1.159
C13: C10 1.396, C14 1.386, H26 1.081
C14: C7 1.393, C13 1.386, H27 1.080

Double bond: C3=C4
Triple bond: C11#N12
Aromatic bonds: C7:C8, C7:C14, C8:C9, C9:C10, C10:C13, C13:C14

C3=C4 Z: C2 and O5 on the same side

SMILES: CC/C=C\OCc1ccc(C#N)cc1